Conformers, computed (gas phase, atoms numbered as in the SMILES, hydrogens last, machine-learned potential, ±0.1 kcal/mol)

N#C/C=C/C=C/C=C/C#N:

conformer,shape,relative energy (kcal/mol)
1,C3-C4-C5-C6 -180°; C5-C6-C7-C8 179°,0.00
2,C3-C4-C5-C6 -26°; C5-C6-C7-C8 180°,3.24
3,C3-C4-C5-C6 -29°; C5-C6-C7-C8 -29°,6.43

N#C/C=C/C=C\C=C\C#N:

conformer,shape,relative energy (kcal/mol)
1,C3-C4-C5-C6 180°; C5-C6-C7-C8 -180°,0.00
2,C3-C4-C5-C6 174°; C5-C6-C7-C8 -41°,3.35

N#C\C=C/C=C/C=C/C#N:

conformer,shape,relative energy (kcal/mol)
1,C3-C4-C5-C6 -180°; C5-C6-C7-C8 180°,0.00
2,C3-C4-C5-C6 -3°; C5-C6-C7-C8 179°,2.90
3,C3-C4-C5-C6 -179°; C5-C6-C7-C8 -22°,3.06
4,C3-C4-C5-C6 -18°; C5-C6-C7-C8 -30°,6.54

N#C\C=C/C=C/C=C\C#N:

conformer,shape,relative energy (kcal/mol)
1,C3-C4-C5-C6 -180°; C5-C6-C7-C8 -180°,0.00
2,C3-C4-C5-C6 -28°; C5-C6-C7-C8 177°,4.75

C[C@H](c1cccc2cnncc12)[C@H]1CC[C@@H]2CNCN[C@H]2C1:

conformer,shape,relative energy (kcal/mol)
1,C1-C2-C3-C4 -26°; C1-C2-C13-C14 -65°; C2 on C13 equatorial; C17 on C16 equatorial; N20 on C21 equatorial; C15 on C16 equatorial; C22 on C21 equatorial,0.00
2,C1-C2-C3-C4 -55°; C1-C2-C13-C14 -179°; C2 on C13 equatorial; C17 on C16 equatorial; N20 on C21 equatorial; C15 on C16 equatorial; C22 on C21 equatorial,0.06
3,C1-C2-C3-C4 -44°; C1-C2-C13-C14 66°; C2 on C13 equatorial; C17 on C16 equatorial; N20 on C21 equatorial; C15 on C16 equatorial; C22 on C21 equatorial,0.87
4,C1-C2-C3-C4 138°; C1-C2-C13-C14 -57°; C2 on C13 equatorial; C17 on C16 equatorial; N20 on C21 equatorial; C15 on C16 equatorial; C22 on C21 equatorial,3.67
5,C1-C2-C3-C4 -66°; C1-C2-C13-C14 171°,6.74

C[C@H](c1cccc2cnncc12)[C@H]1CC[C@@H]2CNCN[C@@H]2C1:

conformer,shape,relative energy (kcal/mol)
1,C1-C2-C3-C4 -58°; C1-C2-C13-C14 -177°; C2 on C13 equatorial; C17 on C16 equatorial; N20 on C21 axial; C15 on C16 axial; C22 on C21 equatorial,0.00
2,C1-C2-C3-C4 -40°; C1-C2-C13-C14 72°; C2 on C13 equatorial; C17 on C16 equatorial; N20 on C21 axial; C15 on C16 axial; C22 on C21 equatorial,0.88
3,C1-C2-C3-C4 -25°; C1-C2-C13-C14 -67°,5.69
4,C1-C2-C3-C4 -44°; C1-C2-C13-C14 66°,6.08